**Calculated conformers of c1cnc(OCc2ccn[nH]2)cn1 (isolated molecules, atoms numbered as in the SMILES, hydrogens last, ±0.4 kJ/mol)**

conformer: shape | ΔE (kJ/mol)
- 1: N3-C4-O5-C6 -3°; C4-O5-C6-C7 81°; O5-C6-C7-C8 101°; hydrogen bond N11-H···N3 2.28 Å | 0.0
- 2: N3-C4-O5-C6 0°; C4-O5-C6-C7 -179°; O5-C6-C7-C8 -124° | 9.8
- 3: N3-C4-O5-C6 -7°; C4-O5-C6-C7 -78°; O5-C6-C7-C8 108° | 9.8
- 4: N3-C4-O5-C6 5°; C4-O5-C6-C7 80°; O5-C6-C7-C8 -95° | 10.0